Computed reaction enthalpies from bond strengths (gas phase, 298.15 K, bond dissociation enthalpies in kcal/mol, machine-learned potential, ±0.5 kcal/mol)

CB(C)CCC(C)=O + N (ammonia) → CN (methylamine) + CB(C)CCC=O
Broken: C-C in CB(C)CCC(C)=O 84.0, N-H in N (ammonia) 107.2
Formed: C-N in CN (methylamine) 84.2, C-H in CB(C)CCC=O 94.1
ΔH = 191.2 - 178.3 = 12.9 kcal/mol